# Bond dissociation enthalpies of C#CCC#CCF (computed, gas phase, 298.15 K, machine-learned potential, ±0.4 kcal/mol)

bond: radicals formed; bond dissociation enthalpy (kcal/mol)
- C-C: [C]#C + [CH2]C#CCF; 110.7
- C-C: C#C[CH2] + [C]#CCF; 111.3
- C-C: [C]#CCC#C + [CH2]F; 123.3
- C-F: C#CCC#C[CH2] + fluorine atom, [F]; 97.8
- C-H: [C]#CCC#CCF + hydrogen atom, [H]; 133.7
- C-H: C#C[CH]C#CCF + hydrogen atom, [H]; 80.8
- C-H: C#CCC#C[CH]F + hydrogen atom, [H]; 89.1